Computed conformers (isolated molecules, atoms numbered as in the SMILES, hydrogens last, ±0.4 kJ/mol):

N#Cc1c(Cl)ncc(F)c1/C=N/O

conformer,shape,ΔE (kJ/mol)
1,C8-C10-C11-N12 -1°; C11-N12-O13-H16 180°,0.0
2,C8-C10-C11-N12 -180°; C11-N12-O13-H16 180°,0.7

16
N#Cc1c(Cl)ncc(F)c1/C=N/O conformer 1, 0.0 kJ/mol
N 2.400 -0.296 -2.371
C 1.622 -0.596 -1.567
C 0.653 -0.923 -0.566
C 0.422 -2.259 -0.212
Cl 1.312 -3.500 -1.001
N -0.450 -2.634 0.700
C -1.146 -1.677 1.316
C -0.989 -0.333 1.034
F -1.733 0.536 1.706
C -0.075 0.097 0.073
C 0.165 1.489 -0.298
N -0.499 2.439 0.246
O -0.093 3.655 -0.272
H -1.862 -1.983 2.066
H 0.919 1.702 -1.050
H -0.647 4.284 0.197

16
N#Cc1c(Cl)ncc(F)c1/C=N/O conformer 2, 0.7 kJ/mol
N 1.032 -1.443 -2.684
C 0.585 -0.711 -1.907
C 0.010 0.256 -1.023
C -0.490 1.453 -1.562
Cl -0.390 1.714 -3.258
N -1.045 2.418 -0.854
C -1.137 2.244 0.464
C -0.671 1.102 1.083
F -0.794 0.996 2.410
C -0.080 0.065 0.368
C 0.385 -1.107 1.105
N 0.938 -2.077 0.483
O 1.302 -3.076 1.362
H -1.593 3.032 1.046
H 0.251 -1.132 2.180
H 1.697 -3.735 0.785

N#Cc1c(Cl)ncc(F)c1/C=N\O

conformer,shape,ΔE (kJ/mol)
1,C8-C10-C11-N12 -56°; C11-N12-O13-H16 180°,0.0
2,C8-C10-C11-N12 122°; C11-N12-O13-H16 176°,0.8

16
N#Cc1c(Cl)ncc(F)c1/C=N\O conformer 1, 0.0 kJ/mol
N -3.287 -0.517 -0.982
C -2.160 -0.253 -0.993
C -0.771 0.086 -0.953
C -0.032 0.277 -2.128
Cl -0.813 0.094 -3.648
N 1.247 0.594 -2.143
C 1.864 0.748 -0.971
C 1.214 0.579 0.239
F 1.887 0.796 1.364
C -0.126 0.226 0.283
C -0.872 0.037 1.543
N -0.559 -0.764 2.489
O 0.593 -1.479 2.206
H 2.910 1.021 -0.987
H -1.797 0.577 1.691
H 0.702 -2.022 2.990

16
N#Cc1c(Cl)ncc(F)c1/C=N\O conformer 2, 0.8 kJ/mol
N -2.741 -0.967 -1.326
C -1.717 -0.474 -1.104
C -0.439 0.110 -0.839
C 0.064 1.136 -1.652
Cl -0.899 1.724 -2.949
N 1.248 1.692 -1.490
C 2.019 1.245 -0.499
C 1.605 0.234 0.348
F 2.419 -0.177 1.323
C 0.358 -0.356 0.213
C -0.050 -1.441 1.130
N -1.079 -1.436 1.887
O -1.797 -0.255 1.776
H 2.991 1.701 -0.371
H 0.576 -2.318 1.217
H -2.560 -0.417 2.336

NNc1nnc(C(=O)O)n1[C@H](O)c1cc2nnsc2cn1

conformer,shape,ΔE (kJ/mol)
1,H22-N1-N2-C3 -89°; N1-N2-C3-N4 2°; N5-C6-C7-O8 -178°; C6-C7-O9-H25 0°; C6-N10-C11-O12 37°; hydrogen bond N2-H···N21 2.29 Å; hydrogen bond O9-H···N5 2.06 Å; hydrogen bond O12-H···O8 1.76 Å,0.0
2,H22-N1-N2-C3 -8°; N1-N2-C3-N4 121°; N5-C6-C7-O8 176°; C6-C7-O9-H25 1°; C6-N10-C11-O12 52°; hydrogen bond N1-H···N21 2.27 Å; hydrogen bond O9-H···N5 2.08 Å; hydrogen bond O12-H···O8 1.82 Å,15.8
3,H22-N1-N2-C3 86°; N1-N2-C3-N4 -15°; N5-C6-C7-O8 176°; C6-C7-O9-H25 1°; C6-N10-C11-O12 -141°; hydrogen bond N2-H···N21 2.23 Å; hydrogen bond O9-H···N5 2.09 Å,18.4
4,H22-N1-N2-C3 -84°; N1-N2-C3-N4 10°; N5-C6-C7-O8 164°; C6-C7-O9-H25 178°; C6-N10-C11-O12 -133°; hydrogen bond N2-H···O12 2.22 Å; hydrogen bond O12-H···N21 1.92 Å,24.3

CSc1cnc(OC(C)=O)cn1

conformer,shape,ΔE (kJ/mol)
1,C1-S2-C3-C4 179°; N5-C6-O7-C8 80°; C6-O7-C8-C9 -175°,0.0
2,C1-S2-C3-C4 -179°; N5-C6-O7-C8 121°; C6-O7-C8-C9 -177°,0.4
3,C1-S2-C3-C4 179°; N5-C6-O7-C8 56°; C6-O7-C8-C9 15°,13.7

COC(=O)c1ccccc1C(=O)n1ccnc1

conformer,shape,ΔE (kJ/mol)
1,C1-O2-C3-O4 5°; O2-C3-C5-C6 -155°; C9-C10-C11-O12 58°; C10-C11-N13-C14 -174°,0.0
2,C1-O2-C3-O4 7°; O2-C3-C5-C6 -152°; C9-C10-C11-O12 55°; C10-C11-N13-C14 4°,0.2
3,C1-O2-C3-O4 0°; O2-C3-C5-C6 16°; C9-C10-C11-O12 65°; C10-C11-N13-C14 -175°,0.6
4,C1-O2-C3-O4 0°; O2-C3-C5-C6 21°; C9-C10-C11-O12 61°; C10-C11-N13-C14 -173°,0.7
5,C1-O2-C3-O4 0°; O2-C3-C5-C6 -23°; C9-C10-C11-O12 -60°; C10-C11-N13-C14 -5°,2.6

COc1cnnc(C=O)n1

conformer,shape,ΔE (kJ/mol)
1,C1-O2-C3-C4 180°; N6-C7-C8-O9 -180°,0.0
2,C1-O2-C3-C4 180°; N6-C7-C8-O9 0°,10.2
3,C1-O2-C3-C4 0°; N6-C7-C8-O9 179°,23.7
4,C1-O2-C3-C4 0°; N6-C7-C8-O9 1°,28.2

15
COc1cnnc(C=O)n1 conformer 1, 0.0 kJ/mol
C -2.236 -0.137 1.202
O -1.284 0.938 1.166
C -0.194 0.720 0.446
C 0.763 1.765 0.385
N 1.869 1.636 -0.304
N 2.081 0.475 -0.961
C 1.158 -0.461 -0.868
C 1.474 -1.714 -1.628
O 0.744 -2.670 -1.658
N -0.002 -0.408 -0.184
H -1.784 -1.025 1.635
H -2.583 -0.366 0.198
H -3.047 0.227 1.821
H 0.602 2.698 0.906
H 2.438 -1.677 -2.156

15
COc1cnnc(C=O)n1 conformer 2, 10.2 kJ/mol
C -0.611 2.441 0.153
O 0.675 1.840 -0.054
C 0.701 0.514 -0.091
C 1.950 -0.110 -0.298
N 2.059 -1.418 -0.348
N 0.950 -2.168 -0.198
C -0.189 -1.534 -0.008
C -1.441 -2.350 0.160
O -1.478 -3.550 0.129
N -0.387 -0.200 0.057
H -1.022 2.132 1.110
H -0.429 3.509 0.138
H -1.293 2.154 -0.642
H 2.852 0.472 -0.422
H -2.338 -1.730 0.316

15
COc1cnnc(C=O)n1 conformer 3, 23.7 kJ/mol
C -0.627 1.018 2.510
O -0.448 1.328 1.130
C -0.118 0.332 0.312
C 0.063 -1.008 0.721
N 0.395 -1.951 -0.142
N 0.558 -1.617 -1.424
C 0.372 -0.345 -1.755
C 0.570 -0.061 -3.217
O 0.434 1.030 -3.703
N 0.037 0.666 -0.949
H -1.436 0.303 2.646
H 0.294 0.630 2.944
H -0.886 1.956 2.985
H -0.059 -1.332 1.743
H 0.851 -0.949 -3.801

15
COc1cnnc(C=O)n1 conformer 4, 28.2 kJ/mol
C -1.807 -1.086 1.792
O -0.430 -0.897 1.474
C -0.147 -0.222 0.362
C -1.105 0.314 -0.518
N -0.742 0.974 -1.608
N 0.551 1.134 -1.874
C 1.414 0.610 -1.010
C 2.883 0.780 -1.284
O 3.329 1.377 -2.226
N 1.136 -0.069 0.106
H -2.309 -1.661 1.015
H -2.308 -0.129 1.934
H -1.816 -1.643 2.721
H -2.168 0.221 -0.360
H 3.519 0.298 -0.524